Relaxed molecules: computed positions (Å); atoms in the order of the SMILES, hydrogens last

# C[S@](=O)C[C@@](O)(C#N)C1CCC1

Bonds of each atom but hydrogen, with their lengths:
C1: S2 1.791, H13 1.088, H14 1.088, H15 1.086
S2: C1 1.791, O3 1.493, C4 1.811
O3: S2 1.493
C4: S2 1.811, C5 1.536, H16 1.091, H17 1.090
C5: C4 1.536, O6 1.403, C7 1.488, C9 1.524
O6: C5 1.403, H18 0.973
C7: C5 1.488, N8 1.158
N8: C7 1.158
C9: C5 1.524, C10 1.545, C12 1.543, H19 1.091
C10: C9 1.545, C11 1.546, H20 1.089, H21 1.088
C11: C10 1.546, C12 1.546, H22 1.087, H23 1.088
C12: C9 1.543, C11 1.546, H24 1.088, H25 1.086

atom x y z
C1 3.223 -0.619 -2.046
S2 2.757 -0.663 -0.317
O3 2.441 -2.087 0.001
C4 1.153 0.152 -0.523
C5 0.258 -0.083 0.703
O6 -0.086 -1.438 0.822
C7 0.959 0.393 1.926
N8 1.499 0.797 2.867
C9 -1.025 0.727 0.555
C10 -1.993 0.351 -0.589
C11 -3.160 0.641 0.383
C12 -2.169 0.472 1.558
H13 2.482 -1.170 -2.622
H14 3.293 0.417 -2.372
H15 4.194 -1.100 -2.122
H16 1.343 1.216 -0.672
H17 0.651 -0.274 -1.392
H18 0.723 -1.960 0.680
H19 -0.769 1.787 0.521
H20 -1.938 0.927 -1.511
H21 -1.922 -0.712 -0.809
H22 -4.018 -0.025 0.349
H23 -3.501 1.671 0.298
H24 -2.140 -0.558 1.906
H25 -2.252 1.145 2.406

# CC(=O)OCO[P@](=O)(O)OP(=O)(O)O

Bonds of each atom but hydrogen, with their lengths:
C1: C2 1.493, H15 1.084, H16 1.089, H17 1.087
C2: C1 1.493, O3 1.208, O4 1.342
O3: C2 1.208
O4: C2 1.342, C5 1.412
C5: O4 1.412, O6 1.410, H18 1.084, H19 1.089
O6: C5 1.410, P7 1.586
P7: O6 1.586, O8 1.440, O9 1.560, O10 1.615
O8: P7 1.440
O9: P7 1.560, H20 0.987
O10: P7 1.615, P11 1.587
P11: O10 1.587, O12 1.463, O13 1.560, O14 1.554
O12: P11 1.463
O13: P11 1.560, H21 0.961
O14: P11 1.554, H22 0.975

atom x y z
C1 3.324 1.219 -0.925
C2 2.063 0.544 -0.497
O3 1.139 0.270 -1.225
O4 2.078 0.262 0.815
C5 0.904 -0.313 1.348
O6 -0.015 0.734 1.564
P7 -1.581 0.490 1.614
O8 -2.270 1.569 2.274
O9 -1.774 -0.951 2.179
O10 -1.987 0.370 0.055
P11 -2.072 -0.896 -0.898
O12 -1.675 -2.112 -0.187
O13 -3.545 -0.960 -1.409
O14 -1.272 -0.479 -2.163
H15 3.267 1.461 -1.980
H16 4.168 0.558 -0.734
H17 3.469 2.119 -0.333
H18 1.196 -0.748 2.297
H19 0.509 -1.067 0.668
H20 -1.766 -1.638 1.471
H21 -3.803 -0.227 -1.975
H22 -0.358 -0.208 -1.957

# O[C@H]1O[C@H]1CCl

Bonds of each atom but hydrogen, with their lengths:
O1: C2 1.374, H7 0.960
C2: O1 1.374, O3 1.419, C4 1.453, H8 1.083
O3: C2 1.419, C4 1.441
C4: C2 1.453, O3 1.441, C5 1.497, H9 1.084
C5: C4 1.497, Cl6 1.784, H10 1.086, H11 1.083
Cl6: C5 1.784

atom x y z
O1 0.791 0.954 -1.263
C2 -0.407 0.313 -1.061
O3 -0.376 -1.103 -0.967
C4 -0.627 -0.331 0.223
C5 0.464 -0.385 1.247
Cl6 0.124 0.814 2.524
H7 0.985 0.953 -2.203
H8 -1.240 0.698 -1.636
H9 -1.637 -0.411 0.609
H10 0.499 -1.361 1.721
H11 1.424 -0.143 0.807

# CC(C)(C)C[C@H](O)C#N

Bonds of each atom but hydrogen, with their lengths:
C1: C2 1.528, H10 1.091, H11 1.090, H12 1.091
C2: C1 1.528, C3 1.528, C4 1.527, C5 1.536
C3: C2 1.528, H13 1.091, H14 1.090, H15 1.091
C4: C2 1.527, H16 1.091, H17 1.089, H18 1.090
C5: C2 1.536, C6 1.524, H19 1.091, H20 1.091
C6: C5 1.524, O7 1.418, C8 1.478, H21 1.094
O7: C6 1.418, H22 0.960
C8: C6 1.478, N9 1.157
N9: C8 1.157

atom x y z
C1 -0.354 1.547 1.491
C2 0.208 0.441 0.599
C3 1.590 0.866 0.104
C4 0.329 -0.841 1.419
C5 -0.766 0.283 -0.578
C6 -0.435 -0.775 -1.624
O7 -1.202 -0.461 -2.775
C8 -0.760 -2.144 -1.173
N9 -1.024 -3.229 -0.869
H10 -0.454 2.483 0.940
H11 0.305 1.722 2.341
H12 -1.337 1.274 1.877
H13 2.075 0.083 -0.481
H14 2.239 1.084 0.952
H15 1.527 1.764 -0.512
H16 0.936 -0.655 2.306
H17 0.805 -1.645 0.859
H18 -0.649 -1.196 1.745
H19 -0.804 1.224 -1.129
H20 -1.773 0.088 -0.205
H21 0.633 -0.755 -1.859
H22 -1.090 -1.159 -3.424

# CO[C@H](CCC(C)=O)N=O

Bonds of each atom but hydrogen, with their lengths:
C1: O2 1.419, H11 1.093, H12 1.091, H13 1.085
O2: C1 1.419, C3 1.390
C3: O2 1.390, C4 1.517, N9 1.503, H14 1.095
C4: C3 1.517, C5 1.519, H15 1.091, H16 1.090
C5: C4 1.519, C6 1.513, H17 1.091, H18 1.094
C6: C5 1.513, C7 1.506, O8 1.212
C7: C6 1.506, H19 1.085, H20 1.090, H21 1.090
O8: C6 1.212
N9: C3 1.503, O10 1.207
O10: N9 1.207

atom x y z
C1 -1.111 0.470 -2.508
O2 -0.089 -0.020 -1.654
C3 -0.556 -0.989 -0.774
C4 0.548 -1.359 0.199
C5 1.196 -0.143 0.839
C6 0.259 0.683 1.692
C7 0.793 2.007 2.170
O8 -0.856 0.301 1.974
N9 -0.881 -2.234 -1.550
O10 -1.614 -2.974 -0.940
H11 -1.934 0.885 -1.921
H12 -1.493 -0.320 -3.156
H13 -0.667 1.251 -3.116
H14 -1.466 -0.672 -0.255
H15 1.307 -1.925 -0.343
H16 0.113 -2.009 0.958
H17 1.634 0.504 0.078
H18 2.022 -0.458 1.483
H19 0.097 2.457 2.870
H20 1.768 1.877 2.639
H21 0.932 2.667 1.314

# CC(=O)/C=C/C=C\[S@](C)=O

Bonds of each atom but hydrogen, with their lengths:
C1: C2 1.508, H11 1.089, H12 1.089, H13 1.085
C2: C1 1.508, O3 1.217, C4 1.478
O3: C2 1.217
C4: C2 1.478, C5 1.344, H14 1.084
C5: C4 1.344, C6 1.452, H15 1.079
C6: C5 1.452, C7 1.342, H16 1.085
C7: C6 1.342, S8 1.771, H17 1.084
S8: C7 1.771, C9 1.801, O10 1.481
C9: S8 1.801, H18 1.089, H19 1.087, H20 1.086
O10: S8 1.481

atom x y z
C1 0.676 -2.662 1.685
C2 1.597 -1.553 2.128
O3 2.343 -1.688 3.080
C4 1.588 -0.276 1.383
C5 0.792 -0.030 0.328
C6 0.833 1.246 -0.364
C7 0.071 1.639 -1.396
S8 -1.131 0.682 -2.277
C9 -2.512 1.788 -1.942
O10 -1.420 -0.581 -1.560
H11 -0.362 -2.336 1.727
H12 0.886 -2.944 0.654
H13 0.820 -3.517 2.338
H14 2.282 0.471 1.752
H15 0.095 -0.771 -0.032
H16 1.565 1.960 0.000
H17 0.219 2.614 -1.847
H18 -2.296 2.775 -2.347
H19 -3.375 1.358 -2.444
H20 -2.669 1.825 -0.868

# Nc1ncccc1-c1ccc(C(F)(F)F)cc1

Bonds of each atom but hydrogen, with their lengths:
N1: C2 1.380, H18 1.007, H19 1.006
C2: N1 1.380, N3 1.333, C7 1.412
N3: C2 1.333, C4 1.334
C4: N3 1.334, C5 1.385, H20 1.082
C5: C4 1.385, C6 1.390, H21 1.079
C6: C5 1.390, C7 1.388, H22 1.082
C7: C2 1.412, C6 1.388, C8 1.480
C8: C7 1.480, C9 1.398, C17 1.399
C9: C8 1.398, C10 1.387, H23 1.081
C10: C9 1.387, C11 1.390, H24 1.081
C11: C10 1.390, C12 1.501, C16 1.390
C12: C11 1.501, F13 1.337, F14 1.342, F15 1.336
F13: C12 1.337
F14: C12 1.342
F15: C12 1.336
C16: C11 1.390, C17 1.388, H25 1.079
C17: C8 1.399, C16 1.388, H26 1.081

atom x y z
N1 0.988 0.978 2.451
C2 -0.033 1.663 1.824
N3 -0.461 2.757 2.454
C4 -1.467 3.446 1.913
C5 -2.084 3.098 0.723
C6 -1.629 1.959 0.070
C7 -0.596 1.206 0.612
C8 -0.105 -0.005 -0.082
C9 0.035 -1.224 0.588
C10 0.466 -2.358 -0.085
C11 0.765 -2.285 -1.440
C12 1.283 -3.499 -2.154
F13 0.757 -4.626 -1.664
F14 2.615 -3.610 -2.035
F15 1.012 -3.466 -3.462
C16 0.633 -1.082 -2.124
C17 0.199 0.049 -1.446
H18 1.593 0.432 1.860
H19 1.468 1.539 3.135
H20 -1.784 4.323 2.462
H21 -2.893 3.691 0.325
H22 -2.085 1.636 -0.856
H23 -0.208 -1.282 1.640
H24 0.557 -3.299 0.439
H25 0.868 -1.030 -3.176
H26 0.105 0.988 -1.973

# COCCN(C)/C=C\c1cccs1

Bonds of each atom but hydrogen, with their lengths:
C1: O2 1.407, H14 1.095, H15 1.094, H16 1.086
O2: C1 1.407, C3 1.412
C3: O2 1.412, C4 1.514, H17 1.095, H18 1.097
C4: C3 1.514, N5 1.454, H19 1.089, H20 1.089
N5: C4 1.454, C6 1.456, C7 1.375
C6: N5 1.456, H21 1.092, H22 1.088, H23 1.087
C7: N5 1.375, C8 1.354, H24 1.084
C8: C7 1.354, C9 1.455, H25 1.083
C9: C8 1.455, C10 1.374, S13 1.729
C10: C9 1.374, C11 1.422, H26 1.080
C11: C10 1.422, C12 1.364, H27 1.079
C12: C11 1.364, S13 1.713, H28 1.077
S13: C9 1.729, C12 1.713

atom x y z
C1 -3.487 0.076 -0.112
O2 -2.399 0.008 0.778
C3 -1.294 -0.646 0.190
C4 -0.126 -0.604 1.152
N5 0.325 0.737 1.489
C6 -0.295 1.312 2.674
C7 0.661 1.637 0.505
C8 1.171 1.455 -0.736
C9 1.641 0.228 -1.362
C10 2.429 -0.775 -0.851
C11 2.729 -1.794 -1.796
C12 2.174 -1.553 -3.019
S13 1.279 -0.092 -3.022
H14 -3.217 0.625 -1.020
H15 -3.827 -0.924 -0.397
H16 -4.294 0.596 0.396
H17 -1.030 -0.160 -0.755
H18 -1.540 -1.693 -0.027
H19 0.686 -1.184 0.715
H20 -0.417 -1.086 2.084
H21 -1.349 1.549 2.514
H22 0.243 2.213 2.960
H23 -0.219 0.603 3.495
H24 0.488 2.666 0.798
H25 1.274 2.360 -1.322
H26 2.809 -0.751 0.160
H27 3.339 -2.657 -1.580
H28 2.247 -2.149 -3.913